# Electron affinities of radicals (calculated, gas phase, 298.15 K, from a machine-learned potential, ±0.02 eV)

radical: anion | electron affinity (eV)
[CH2]S(=O)(=O)c1oc(C=C)cc1C(C)C: C=Cc1cc(C(C)C)c(S([CH2-])(=O)=O)o1 | 2.496
C=Cc1cc([N]C(C)=O)[nH]n1: C=Cc1cc([N-]C(C)=O)[nH]n1 | 2.968
[CH2]C(=O)Nc1cc(C=C)n[nH]1: C=Cc1cc(NC([CH2-])=O)[nH]n1 | 2.339
C=CC1=N[N]C(NC(C)=O)=C1: C=Cc1cc(NC(C)=O)[n-]n1 | 2.853
[O]OC(=O)C1CCCC1O: O=C(O[O-])C1CCCC1O | 2.564
O=C(OO)[C]1CCCC1O: O=C(OO)[C-]1CCCC1O | 2.260
C[Si](C)(C)C([O])Cc1ccc(F)cc1: C[Si](C)(C)C([O-])Cc1ccc(F)cc1 | 1.957